Calculated reaction energies (isolated molecules, 298.15 K, ±0.5 kcal/mol):

reaction: ΔH (kcal/mol)
- NC=CC(F)F + water (O) = NCC(O)C(F)F: -6.9
- NC=CC(F)F + hydrogen chloride (Cl) = NCC(Cl)C(F)F: -8.4
- NC=CC(F)F + water (O) = NC(O)CC(F)F: -11.8